**Geometry (calculated, isolated molecules, Å, at the energy minimum)**

34
C12H11F3N3O4P
O -2.0093 0.3307 -2.8263
C -2.4369 -2.0267 2.5576
C 1.8932 -0.4639 0.6359
F -2.1301 -1.5314 3.7705
H -3.4598 -0.7537 0.3713
C 2.7838 -0.4454 -0.3592
C -2.3832 -0.7232 0.4241
C 0.4381 2.2282 -3.6397
F -3.7551 -1.8942 2.4102
N 0.3561 -1.8783 2.5891
C -1.6914 -1.3116 1.4633
H 2.2529 -0.4274 1.6558
F -2.1673 -3.3307 2.5845
C -0.2798 0.0112 -0.5757
C 0.4328 -0.5772 0.4936
H 3.8379 -0.3920 -0.1296
O -3.5738 0.8801 -1.4268
C -1.6741 -0.0949 -0.5873
C -0.2979 -1.2453 1.4806
N 2.0848 -3.6309 2.1123
H 2.4938 -0.5052 -1.3960
P 0.0689 2.2846 -1.8628
H 1.6506 4.0588 -1.5374
C 1.3124 -2.7902 2.3204
H 2.4989 2.5011 -1.6939
O 0.8020 -0.9302 3.5540
H 0.5319 3.2538 -3.9993
H 1.3720 1.6979 -3.8256
H 0.1728 -1.0565 4.2740
H -0.3758 1.7417 -4.1708
C 1.6335 3.0030 -1.2624
H 1.6789 2.9329 -0.1769
N -2.4756 0.4255 -1.7000
O 0.4150 0.6591 -1.5276
SMILES: C=Cc1c(OP(C)C)c([N+](=O)[O-])cc(C(F)(F)F)c1N(O)C#N

16
C5H9NO
H 2.2620 -0.3450 0.6096
H -0.7513 0.0636 -1.7133
C 2.3011 0.5385 -0.0238
O -3.0917 -1.8852 1.4911
C 1.3840 0.3842 -1.2233
H -1.3087 -1.3241 2.2472
H -2.4509 -0.2490 -0.3878
C -1.8860 -0.0525 0.5289
H 2.0019 1.3884 0.5854
N -0.4675 0.1524 0.3256
C -2.1105 -1.1852 1.5027
H 1.4473 1.2598 -1.8756
H 1.6953 -0.4607 -1.8442
H 3.3285 0.6875 -0.3502
C -0.0558 0.1829 -0.8736
H -2.2980 0.8445 1.0014
SMILES: CC/C=N/CC=O